**Conformers of C[Si](C)(C)[C@H]1C[C@H](Br)C[C@]1(F)NS(=O)(=O)c1ncncn1 (calculated, isolated molecules, atoms numbered as in the SMILES, hydrogens last, ±0.1 kcal/mol)**

conformer	shape	energy above the lowest (kcal/mol)
1	C1-Si2-C5-C6 63°; C9-C10-N12-S13 64°; C10-N12-S13-O14 -178°; N12-S13-C16-N17 -137°	0.00
2	C1-Si2-C5-C6 -52°; C9-C10-N12-S13 56°; C10-N12-S13-O14 -47°; N12-S13-C16-N17 50°	0.37